# Deprotonation enthalpies (calculated, isolated molecules, 298.15 K, machine-learned potential, ±0.02 eV)

## C#Cn1nnc(O)c1N

| ion formed | atom | deprotonation enthalpy (eV) |
| --- | --- | --- |
| C#Cn1nnc([O-])c1N | O | 14.832 |
| C#Cn1nnc(O)c1[NH-] | N | 14.952 |
| [C-]#Cn1nnc(O)c1N | C | 15.411 |

## C#Cn1nnc2c1SC2

| ion formed | atom | deprotonation enthalpy (eV) |
| --- | --- | --- |
| [C-]#Cn1nnc2c1SC2 | C | 15.535 |